Calculated conformers (isolated molecules, atoms numbered as in the SMILES, hydrogens last, ±0.1 kcal/mol)

**C=C[C@@H](S)S/C=C/[SiH3]**

| conformer | shape | relative energy (kcal/mol) |
| --- | --- | --- |
| 1 | C1-C2-C3-S4 122°; C2-C3-S4-H13 62°; C2-C3-S5-C6 58°; C3-S5-C6-C7 166° | 0.00 |
| 2 | C1-C2-C3-S4 122°; C2-C3-S4-H13 173°; C2-C3-S5-C6 68°; C3-S5-C6-C7 179° | 0.03 |
| 3 | C1-C2-C3-S4 -8°; C2-C3-S4-H13 172°; C2-C3-S5-C6 -62°; C3-S5-C6-C7 -178° | 0.21 |
| 4 | C1-C2-C3-S4 -8°; C2-C3-S4-H13 -53°; C2-C3-S5-C6 -59°; C3-S5-C6-C7 178° | 0.40 |
| 5 | C1-C2-C3-S4 119°; C2-C3-S4-H13 -64°; C2-C3-S5-C6 171°; C3-S5-C6-C7 180° | 0.60 |

**C=C[C@@H](S)S/C=C/c1ccc(C#N)cc1**

| conformer | shape | relative energy (kcal/mol) |
| --- | --- | --- |
| 1 | C1-C2-C3-S4 125°; C2-C3-S4-H20 175°; C2-C3-S5-C6 66°; C3-S5-C6-C7 150°; C6-C7-C8-C9 168° | 0.00 |
| 2 | C1-C2-C3-S4 -9°; C2-C3-S4-H20 -55°; C2-C3-S5-C6 -62°; C3-S5-C6-C7 -157°; C6-C7-C8-C9 -174° | 0.41 |
| 3 | C1-C2-C3-S4 120°; C2-C3-S4-H20 -69°; C2-C3-S5-C6 171°; C3-S5-C6-C7 -155°; C6-C7-C8-C9 12° | 0.75 |
| 4 | C1-C2-C3-S4 124°; C2-C3-S4-H20 -40°; C2-C3-S5-C6 70°; C3-S5-C6-C7 150°; C6-C7-C8-C9 -15° | 0.88 |